# Computed conformers (gas phase, atoms numbered as in the SMILES, hydrogens last, from a machine-learned potential, ±0.4 kJ/mol)

## CN(C)[C@@](C)(c1ccccc1)c1nnn[nH]1

conformer  shape                                                   energy above the lowest (kJ/mol)
1          C1-N2-C4-C5 173°; N2-C4-C6-C7 162°; N2-C4-C12-N13 85°   0.0
2          C1-N2-C4-C5 59°; N2-C4-C6-C7 -146°; N2-C4-C12-N13 140°  1.0
3          C1-N2-C4-C5 -51°; N2-C4-C6-C7 92°; N2-C4-C12-N13 -163°  3.6

## NC(=O)[C@@H]1CNCC[C@@H]1Cl

conformer  shape                                                                                                    energy above the lowest (kJ/mol)
1          H11-N1-C2-O3 8°; N1-C2-C4-C5 48°; C2 on C4 axial; Cl10 on C9 equatorial; hydrogen bond N1-H···N6 2.07 Å  0.0
2          H11-N1-C2-O3 -162°; N1-C2-C4-C5 8°; C2 on C4 equatorial; Cl10 on C9 axial                                1.6
3          H11-N1-C2-O3 13°; N1-C2-C4-C5 -178°; C2 on C4 equatorial; Cl10 on C9 axial                               10.4
4          H11-N1-C2-O3 162°; N1-C2-C4-C5 -83°; C2 on C4 axial; Cl10 on C9 equatorial                               14.9

## O=[N+]([O-])c1cc2ncc(OC(F)(F)F)cc2nn1

conformer  shape                                                     energy above the lowest (kJ/mol)
1          O1-N2-C4-C5 0°; C8-C9-O10-C11 -179°; C9-O10-C11-F12 180°  0.0
2          O1-N2-C4-C5 0°; C8-C9-O10-C11 -2°; C9-O10-C11-F12 -179°   6.2

## O=[N+]([O-])CNS(=O)(=O)c1cccc(CO)c1

conformer  shape                                                                                                                           energy above the lowest (kJ/mol)
1          O1-N2-C4-N5 -34°; N2-C4-N5-S6 -83°; C4-N5-S6-O7 -178°; N5-S6-C9-C10 89°; C12-C13-C14-O15 -73°; hydrogen bond O15-H···O3 2.25 Å  0.0
2          O1-N2-C4-N5 -155°; N2-C4-N5-S6 85°; C4-N5-S6-O7 47°; N5-S6-C9-C10 93°; C12-C13-C14-O15 158°                                     7.4
3          O1-N2-C4-N5 26°; N2-C4-N5-S6 86°; C4-N5-S6-O7 48°; N5-S6-C9-C10 -89°; C12-C13-C14-O15 -160°                                     8.7
4          O1-N2-C4-N5 26°; N2-C4-N5-S6 86°; C4-N5-S6-O7 47°; N5-S6-C9-C10 92°; C12-C13-C14-O15 18°                                        9.2
5          O1-N2-C4-N5 22°; N2-C4-N5-S6 78°; C4-N5-S6-O7 -153°; N5-S6-C9-C10 79°; C12-C13-C14-O15 36°                                      16.7

## C=C[C@@H](N)C(=O)OCO

conformer  shape                                                                                                                      energy above the lowest (kJ/mol)
1          C1-C2-C3-N4 6°; C2-C3-N4-H14 70°; C2-C3-C5-O6 -111°; C3-C5-O7-C8 -179°; C5-O7-C8-O9 67°; hydrogen bond O9-H···O6 2.22 Å    0.0
2          C1-C2-C3-N4 121°; C2-C3-N4-H14 -41°; C2-C3-C5-O6 -90°; C3-C5-O7-C8 -178°; C5-O7-C8-O9 67°; hydrogen bond O9-H···O6 2.22 Å  2.9
3          C1-C2-C3-N4 -7°; C2-C3-N4-H14 76°; C2-C3-C5-O6 -101°; C3-C5-O7-C8 -177°; C5-O7-C8-O9 67°; hydrogen bond O9-H···O6 2.23 Å   3.1
4          C1-C2-C3-N4 120°; C2-C3-N4-H14 62°; C2-C3-C5-O6 99°; C3-C5-O7-C8 179°; C5-O7-C8-O9 -69°; hydrogen bond O9-H···O6 2.23 Å    6.5
5          C1-C2-C3-N4 -4°; C2-C3-N4-H14 65°; C2-C3-C5-O6 78°; C3-C5-O7-C8 174°; C5-O7-C8-O9 68°; hydrogen bond O9-H···O6 2.20 Å      8.4

## C=C(C(C)=O)c1ccc(C#N)cc1NC(C)=O

conformer  shape                                                                                                           energy above the lowest (kJ/mol)
1          C1-C2-C3-C4 16°; C1-C2-C6-C7 -57°; C12-C13-N14-C15 34°; C13-N14-C15-C16 -177°; hydrogen bond N14-H···O5 1.93 Å  0.0
2          C1-C2-C3-C4 -14°; C1-C2-C6-C7 56°; C12-C13-N14-C15 -34°; C13-N14-C15-C16 178°; hydrogen bond N14-H···O5 1.93 Å  0.0
3          C1-C2-C3-C4 148°; C1-C2-C6-C7 -59°; C12-C13-N14-C15 -26°; C13-N14-C15-C16 -180°                                 2.0